## Conformers of C#CC/C(=N/CC=O)OC (calculated, isolated molecules, atoms numbered as in the SMILES, hydrogens last, ±0.1 kcal/mol)

conformer	shape	energy above the lowest (kcal/mol)
1	C2-C3-C4-N5 120°; C4-N5-C6-C7 -68°; N5-C6-C7-O8 9°; C3-C4-O9-C10 -32°	0.00
2	C2-C3-C4-N5 110°; C4-N5-C6-C7 -175°; N5-C6-C7-O8 167°; C3-C4-O9-C10 -12°	0.64
3	C2-C3-C4-N5 -108°; C4-N5-C6-C7 -72°; N5-C6-C7-O8 8°; C3-C4-O9-C10 -7°	1.42